# Electron affinities of radicals, computed (gas phase, 298.15 K, ±2 kJ/mol)

radical: anion; electron affinity (kJ/mol)
[C]#CCC(=C)COC=C: [C-]#CCC(=C)COC=C; 305